# Computed proton affinities (gas phase, 298.15 K, from a machine-learned potential, ±1.8 kJ/mol)

## OCN=CCS

{"ion_formed": "OC[NH+]=CCS", "atom": "N", "proton_affinity_kj_per_mol": 928}
{"ion_formed": "[OH2+]CN=CCS", "atom": "O", "proton_affinity_kj_per_mol": 782}

## SCC=NCBr

{"ion_formed": "SCC=[NH+]CBr", "atom": "N", "proton_affinity_kj_per_mol": 892}

## SCC=NCC1CC1

{"ion_formed": "SCC=[NH+]CC1CC1", "atom": "N", "proton_affinity_kj_per_mol": 951}

## SCC=NCCl

{"ion_formed": "SCC=[NH+]CCl", "atom": "N", "proton_affinity_kj_per_mol": 891}

## SCN=CCBr

{"ion_formed": "SC[NH+]=CCBr", "atom": "N", "proton_affinity_kj_per_mol": 906}
{"ion_formed": "[SH2+]CN=CCBr", "atom": "S", "proton_affinity_kj_per_mol": 783}

## C#CCCCCCC=O

{"ion_formed": "C#CCCCCCC=[OH+]", "atom": "O", "proton_affinity_kj_per_mol": 815}

## C#CCCCCCSC

{"ion_formed": "C#CCCCCC[SH+]C", "atom": "S", "proton_affinity_kj_per_mol": 875}